## Conformers (calculated, gas phase, atoms numbered as in the SMILES, hydrogens last, ±0.4 kJ/mol)

### COP(=O)(COC(C)=O)OC

{"conformer": "1", "shape": "C1-O2-P3-O4 -59°; O2-P3-C5-O6 136°; P3-C5-O6-C7 68°; C5-O6-C7-C8 -174°; O2-P3-O10-C11 -153°", "energy_above_the_lowest_kj_per_mol": 0.00}
{"conformer": "2", "shape": "C1-O2-P3-O4 43°; O2-P3-C5-O6 -51°; P3-C5-O6-C7 -93°; C5-O6-C7-C8 176°; O2-P3-O10-C11 -165°", "energy_above_the_lowest_kj_per_mol": 3.34}
{"conformer": "3", "shape": "C1-O2-P3-O4 -38°; O2-P3-C5-O6 53°; P3-C5-O6-C7 -96°; C5-O6-C7-C8 178°; O2-P3-O10-C11 -31°", "energy_above_the_lowest_kj_per_mol": 5.79}
{"conformer": "4", "shape": "C1-O2-P3-O4 -52°; O2-P3-C5-O6 -54°; P3-C5-O6-C7 102°; C5-O6-C7-C8 -176°; O2-P3-O10-C11 -164°", "energy_above_the_lowest_kj_per_mol": 7.70}

### CS(=O)(=O)[C@@H]1C=C1C(F)(F)F

{"conformer": "1", "shape": "C1-S2-C5-C6 137°; C6-C7-C8-F9 117°", "energy_above_the_lowest_kj_per_mol": 0.00}
{"conformer": "2", "shape": "C1-S2-C5-C6 -85°; C6-C7-C8-F9 114°", "energy_above_the_lowest_kj_per_mol": 5.80}
{"conformer": "3", "shape": "C1-S2-C5-C6 49°; C6-C7-C8-F9 113°", "energy_above_the_lowest_kj_per_mol": 10.79}

### C[S@@](=O)/C=C/C=N

{"conformer": "1", "shape": "C1-S2-C4-C5 -119°; C4-C5-C6-N7 -179°", "energy_above_the_lowest_kj_per_mol": 0.00}
{"conformer": "2", "shape": "C1-S2-C4-C5 -119°; C4-C5-C6-N7 -179°", "energy_above_the_lowest_kj_per_mol": 0.82}
{"conformer": "3", "shape": "C1-S2-C4-C5 -119°; C4-C5-C6-N7 -1°", "energy_above_the_lowest_kj_per_mol": 3.56}
{"conformer": "4", "shape": "C1-S2-C4-C5 117°; C4-C5-C6-N7 179°", "energy_above_the_lowest_kj_per_mol": 10.18}
{"conformer": "5", "shape": "C1-S2-C4-C5 -118°; C4-C5-C6-N7 32°", "energy_above_the_lowest_kj_per_mol": 11.10}

### O=C/C=C\[C@@H](O)F

{"conformer": "1", "shape": "O1-C2-C3-C4 17°; C3-C4-C5-O6 -50°; C4-C5-O6-H12 52°; hydrogen bond O6-H···O1 1.76 Å", "energy_above_the_lowest_kj_per_mol": 0.00}
{"conformer": "2", "shape": "O1-C2-C3-C4 -14°; C3-C4-C5-O6 76°; C4-C5-O6-H12 -81°; hydrogen bond O6-H···O1 2.09 Å", "energy_above_the_lowest_kj_per_mol": 4.51}
{"conformer": "3", "shape": "O1-C2-C3-C4 -15°; C3-C4-C5-O6 122°; C4-C5-O6-H12 -168°", "energy_above_the_lowest_kj_per_mol": 5.07}
{"conformer": "4", "shape": "O1-C2-C3-C4 -180°; C3-C4-C5-O6 90°; C4-C5-O6-H12 44°", "energy_above_the_lowest_kj_per_mol": 5.23}
{"conformer": "5", "shape": "O1-C2-C3-C4 -179°; C3-C4-C5-O6 30°; C4-C5-O6-H12 -175°", "energy_above_the_lowest_kj_per_mol": 6.53}

### O=[N+]([O-])COCOCS

{"conformer": "1", "shape": "O1-N2-C4-O5 19°; N2-C4-O5-C6 90°; C4-O5-C6-O7 -64°; O5-C6-O7-C8 -75°; C6-O7-C8-S9 -72°", "energy_above_the_lowest_kj_per_mol": 0.00}
{"conformer": "2", "shape": "O1-N2-C4-O5 171°; N2-C4-O5-C6 83°; C4-O5-C6-O7 64°; O5-C6-O7-C8 71°; C6-O7-C8-S9 -90°", "energy_above_the_lowest_kj_per_mol": 4.19}
{"conformer": "3", "shape": "O1-N2-C4-O5 9°; N2-C4-O5-C6 -83°; C4-O5-C6-O7 -67°; O5-C6-O7-C8 -70°; C6-O7-C8-S9 -179°", "energy_above_the_lowest_kj_per_mol": 9.13}
{"conformer": "4", "shape": "O1-N2-C4-O5 166°; N2-C4-O5-C6 -92°; C4-O5-C6-O7 63°; O5-C6-O7-C8 76°; C6-O7-C8-S9 -171°", "energy_above_the_lowest_kj_per_mol": 10.15}
{"conformer": "5", "shape": "O1-N2-C4-O5 147°; N2-C4-O5-C6 -86°; C4-O5-C6-O7 61°; O5-C6-O7-C8 -145°; C6-O7-C8-S9 71°", "energy_above_the_lowest_kj_per_mol": 14.75}

### CC(C)(C)[SiH2]OCO

{"conformer": "1", "shape": "C1-C2-Si5-O6 -60°; C2-Si5-O6-C7 -158°; Si5-O6-C7-O8 -57°; O6-C7-O8-H22 -66°", "energy_above_the_lowest_kj_per_mol": 0.00}
{"conformer": "2", "shape": "C1-C2-Si5-O6 -54°; C2-Si5-O6-C7 -106°; Si5-O6-C7-O8 79°; O6-C7-O8-H22 68°", "energy_above_the_lowest_kj_per_mol": 2.26}
{"conformer": "3", "shape": "C1-C2-Si5-O6 60°; C2-Si5-O6-C7 177°; Si5-O6-C7-O8 -174°; O6-C7-O8-H22 -61°", "energy_above_the_lowest_kj_per_mol": 6.96}
{"conformer": "4", "shape": "C1-C2-Si5-O6 61°; C2-Si5-O6-C7 85°; Si5-O6-C7-O8 130°; O6-C7-O8-H22 -63°", "energy_above_the_lowest_kj_per_mol": 7.75}